# Electron affinities of radicals, calculated (gas phase, 298.15 K, ±0.5 kcal/mol)

radical	anion	electron affinity (kcal/mol)
[CH2]C(=O)Cc1ccccc1	[CH2-]C(=O)Cc1ccccc1	46.8
CC(=O)[CH]c1ccccc1	CC(=O)[CH-]c1ccccc1	47.6